## Electron affinities of radicals, calculated (isolated molecules, 298.15 K, from a machine-learned potential, ±1.8 kJ/mol)

radical: anion | electron affinity (kJ/mol)
[NH]Cn1cccc1: [NH-]Cn1cccc1 | 147.9
[S]C1COOC1: [S-]C1COOC1 | 249.8
[CH2]C(=O)[SiH3]: [CH2-]C(=O)[SiH3] | 219.6
C=CCC=CN(C)C[O]: C=CCC=CN(C)C[O-] | 227.9
O=C(O)[CH]C(=O)[SiH3]: O=C(O)[CH-]C(=O)[SiH3] | 342.1
[C]#CCCC(O)(O)CC: [C-]#CCCC(O)(O)CC | 340.2
C#CCCC([O])(O)CC: C#CCCC([O-])(O)CC | 269.5